**Electron affinities of radicals, calculated (gas phase, 298.15 K, ±0.6 kcal/mol)**

radical                            anion                               electron affinity (kcal/mol)
[CH2]S(=O)(=O)c1cc(CC)cc(C2CC2)n1  [CH2-]S(=O)(=O)c1cc(CC)cc(C2CC2)n1  53.9